Proton affinities (calculated, gas phase, 298.15 K, ±0.6 kcal/mol)

**CN(C)c1cccc(C=CCN)c1**

{"ion_formed": "C[NH+](C)c1cccc(C=CCN)c1", "atom": "N", "proton_affinity_kcal_per_mol": 228.5}
{"ion_formed": "CN(C)c1cccc(C=CC[NH3+])c1", "atom": "N", "proton_affinity_kcal_per_mol": 228.3}

**CN(C)c1cccc(C=CCc2ccccc2)c1**

{"ion_formed": "C[NH+](C)c1cccc(C=CCc2ccccc2)c1", "atom": "N", "proton_affinity_kcal_per_mol": 228.4}

**COC(=O)C=Cc1cccc(N)c1**

{"ion_formed": "COC(=O)C=Cc1cccc([NH3+])c1", "atom": "N", "proton_affinity_kcal_per_mol": 210.0}
{"ion_formed": "COC(=[OH+])C=Cc1cccc(N)c1", "atom": "O", "proton_affinity_kcal_per_mol": 209.7}

**COC(=O)C=Cc1cccc(SC)c1**

{"ion_formed": "COC(=[OH+])C=Cc1cccc(SC)c1", "atom": "O", "proton_affinity_kcal_per_mol": 208.0}
{"ion_formed": "COC(=O)C=Cc1cccc([SH+]C)c1", "atom": "S", "proton_affinity_kcal_per_mol": 200.9}

**COC=Cc1cccc([SiH3])c1**

{"ion_formed": "C[OH+]C=Cc1cccc([SiH3])c1", "atom": "O", "proton_affinity_kcal_per_mol": 190.3}

**COCC=Cc1cccc(B(O)O)c1**

{"ion_formed": "C[OH+]CC=Cc1cccc(B(O)O)c1", "atom": "O", "proton_affinity_kcal_per_mol": 200.4}
{"ion_formed": "COCC=Cc1cccc(B(O)[OH2+])c1", "atom": "O", "proton_affinity_kcal_per_mol": 186.8}

**COCC=Cc1cccc(C(C)(C)C)c1**

{"ion_formed": "C[OH+]CC=Cc1cccc(C(C)(C)C)c1", "atom": "O", "proton_affinity_kcal_per_mol": 204.1}

**COCC=Cc1cccc(C(C)=O)c1**

{"ion_formed": "COCC=Cc1cccc(C(C)=[OH+])c1", "atom": "O", "proton_affinity_kcal_per_mol": 211.5}
{"ion_formed": "C[OH+]CC=Cc1cccc(C(C)=O)c1", "atom": "O", "proton_affinity_kcal_per_mol": 209.5}

**COCC=Cc1cccc(C)c1**

{"ion_formed": "C[OH+]CC=Cc1cccc(C)c1", "atom": "O", "proton_affinity_kcal_per_mol": 203.2}

**COCC=Cc1cccc(C=O)c1**

{"ion_formed": "COCC=Cc1cccc(C=[OH+])c1", "atom": "O", "proton_affinity_kcal_per_mol": 204.0}
{"ion_formed": "C[OH+]CC=Cc1cccc(C=O)c1", "atom": "O", "proton_affinity_kcal_per_mol": 199.9}

**COCC=Cc1cccc(CO)c1**

{"ion_formed": "C[OH+]CC=Cc1cccc(CO)c1", "atom": "O", "proton_affinity_kcal_per_mol": 201.6}

**COCC=Cc1cccc(Cl)c1**

{"ion_formed": "C[OH+]CC=Cc1cccc(Cl)c1", "atom": "O", "proton_affinity_kcal_per_mol": 197.2}